A distorted molecule: computed positions (Å) and forces (meV/Å, ±9); atoms in the order of the SMILES, hydrogens last

**C#CCC[C@@H](O)[C@@H](O)S**

Energy above the relaxed shape: 223 meV

19
positions, forces
C -2.169 -0.178 2.518 -1842 -772 372
C -1.126 0.334 2.245 739 371 -109
C 0.168 0.897 1.916 432 -60 -744
C 0.841 0.128 0.748 -230 969 1086
C 0.065 0.303 -0.512 -488 -2942 -572
O 0.039 1.617 -0.903 613 792 1257
C 0.732 -0.570 -1.599 -805 553 -851
O 0.797 -1.901 -1.232 201 -896 -224
S -0.150 -0.364 -3.210 422 195 -14
H -3.138 -0.604 2.744 736 289 -136
H 0.809 0.848 2.780 233 58 373
H 0.066 1.941 1.621 -48 9 102
H 0.958 -0.902 1.031 -209 -518 -138
H 1.835 0.516 0.590 402 315 0
H -0.944 -0.173 -0.391 407 682 103
H -0.408 1.647 -1.723 -703 208 -1365
H 1.688 -0.154 -1.831 917 329 -57
H 1.106 -2.428 -2.000 -324 631 772
H -1.281 -0.894 -2.779 -453 -212 146